Bond dissociation enthalpy by substituent (computed, gas phase, 298.15 K, from a machine-learned potential, ±2 kJ/mol)

substituent: molecule; product; bond dissociation enthalpy (kJ/mol)
H: Oc1ccncn1; Oc1[c]cncn1 + [H]; 485
isopropyl: CC(C)c1nccc(O)n1; CC(C)c1nc[c]c(O)n1 + [H]; 486
acetyl: CC(=O)c1nccc(O)n1; CC(=O)c1nc[c]c(O)n1 + [H]; 486
tert-butyl: CC(C)(C)c1nccc(O)n1; CC(C)(C)c1nc[c]c(O)n1 + [H]; 486
ethyl: CCc1nccc(O)n1; CCc1nc[c]c(O)n1 + [H]; 486
benzyl: Oc1ccnc(Cc2ccccc2)n1; Oc1[c]cnc(Cc2ccccc2)n1 + [H]; 486
methoxycarbonyl: COC(=O)c1nccc(O)n1; COC(=O)c1nc[c]c(O)n1 + [H]; 486
methyl: Cc1nccc(O)n1; Cc1nc[c]c(O)n1 + [H]; 487
formyl: O=Cc1nccc(O)n1; O=Cc1nc[c]c(O)n1 + [H]; 487
vinyl: C=Cc1nccc(O)n1; C=Cc1nc[c]c(O)n1 + [H]; 487
aminomethyl: NCc1nccc(O)n1; NCc1nc[c]c(O)n1 + [H]; 487
ethynyl: C#Cc1nccc(O)n1; C#Cc1nc[c]c(O)n1 + [H]; 487
carbamoyl: NC(=O)c1nccc(O)n1; NC(=O)c1nc[c]c(O)n1 + [H]; 487
phenyl: Oc1ccnc(-c2ccccc2)n1; Oc1[c]cnc(-c2ccccc2)n1 + [H]; 487
methylsulfonyl: CS(=O)(=O)c1nccc(O)n1; CS(=O)(=O)c1nc[c]c(O)n1 + [H]; 488
trifluoromethyl: Oc1ccnc(C(F)(F)F)n1; Oc1[c]cnc(C(F)(F)F)n1 + [H]; 488
cyano: N#Cc1nccc(O)n1; N#Cc1nc[c]c(O)n1 + [H]; 488
hydroxymethyl: OCc1nccc(O)n1; OCc1nc[c]c(O)n1 + [H]; 488
methylthio: CSc1nccc(O)n1; CSc1nc[c]c(O)n1 + [H]; 489
carboxy: O=C(O)c1nccc(O)n1; O=C(O)c1nc[c]c(O)n1 + [H]; 489
mercapto: Oc1ccnc(S)n1; Oc1[c]cnc(S)n1 + [H]; 489
bromo: Oc1ccnc(Br)n1; Oc1[c]cnc(Br)n1 + [H]; 489
chloro: Oc1ccnc(Cl)n1; Oc1[c]cnc(Cl)n1 + [H]; 490
acetoxy: CC(=O)Oc1nccc(O)n1; CC(=O)Oc1nc[c]c(O)n1 + [H]; 491
nitro: O=[N+]([O-])c1nccc(O)n1; O=[N+]([O-])c1nc[c]c(O)n1 + [H]; 491
dimethylamino: CN(C)c1nccc(O)n1; CN(C)c1nc[c]c(O)n1 + [H]; 491
methoxy: COc1nccc(O)n1; COc1nc[c]c(O)n1 + [H]; 492
amino: Nc1nccc(O)n1; Nc1nc[c]c(O)n1 + [H]; 492
acetamido: CC(=O)Nc1nccc(O)n1; CC(=O)Nc1nc[c]c(O)n1 + [H]; 492
hydroxy: Oc1ccnc(O)n1; Oc1[c]cnc(O)n1 + [H]; 492
fluoro: Oc1ccnc(F)n1; Oc1[c]cnc(F)n1 + [H]; 493
cyclopropyl: Oc1ccnc(C2CC2)n1; Oc1[c]cnc(C2CC2)n1 + [H]; 506